Reaction enthalpies from bond strengths, computed (gas phase, 298.15 K, bond dissociation enthalpies in kcal/mol, ±0.5 kcal/mol)

CC(C)CSCN(C)C + BrBr -> CC(C)Br + CN(C)CSCBr
Broken: C-C in CC(C)CSCN(C)C 80.2, Br-Br in BrBr 46.0
Formed: C-Br in CC(C)Br 71.2, C-Br in CN(C)CSCBr 63.1
ΔH = 126.2 - 134.3 = -8.1 kcal/mol